A molecule relaxed and distorted, calculated positions (Å). Atoms in the order of the SMILES, hydrogens last

O=[N+]([O-])CCS:

Relaxed:
O1: at (1.39, 0.13, 1.27)
N2: at (1.09, -0.77, 0.50)
O3: at (1.45, -1.93, 0.59)
C4: at (0.23, -0.43, -0.69)
C5: at (-0.63, 0.79, -0.44)
S6: at (-1.89, 0.54, 0.84)
H7: at (0.94, -0.26, -1.50)
H8: at (-0.35, -1.32, -0.89)
H9: at (-1.18, 1.00, -1.35)
H10: at (-0.02, 1.65, -0.20)
H11: at (-1.04, 0.58, 1.87)

0.42 eV higher:
O1: at (1.45, 0.13, 1.25)
N2: at (1.04, -0.73, 0.52)
O3: at (1.42, -1.95, 0.66)
C4: at (0.18, -0.39, -0.70)
C5: at (-0.67, 0.78, -0.44)
S6: at (-1.83, 0.64, 0.81)
H7: at (0.92, -0.26, -1.55)
H8: at (-0.32, -1.33, -0.83)
H9: at (-1.19, 1.00, -1.38)
H10: at (-0.04, 1.67, -0.23)
H11: at (-1.07, 0.60, 1.88)